Conformers, computed (isolated molecules, atoms numbered as in the SMILES, hydrogens last, from a machine-learned potential, ±0.4 kJ/mol)

**O=C(NC1CCCCC1)c1nnsn1**

{"conformer": "1", "shape": "O1-C2-N3-C4 3°; C2-N3-C4-C5 -155°; O1-C2-C10-N11 -177°; N3 on C4 equatorial", "relative_energy_kj_per_mol": 0.0}
{"conformer": "2", "shape": "O1-C2-N3-C4 3°; C2-N3-C4-C5 -156°; O1-C2-C10-N11 4°; N3 on C4 equatorial", "relative_energy_kj_per_mol": 4.5}
{"conformer": "3", "shape": "O1-C2-N3-C4 -1°; C2-N3-C4-C5 63°; O1-C2-C10-N11 1°; N3 on C4 equatorial", "relative_energy_kj_per_mol": 11.0}
{"conformer": "4", "shape": "O1-C2-N3-C4 177°; C2-N3-C4-C5 104°; O1-C2-C10-N11 122°; N3 on C4 equatorial", "relative_energy_kj_per_mol": 23.4}
{"conformer": "5", "shape": "O1-C2-N3-C4 3°; C2-N3-C4-C5 -156°; O1-C2-C10-N11 -176°", "relative_energy_kj_per_mol": 25.6}

**CO/N=C(/C#N)c1nc([C@@H](O)n2nnnc2F)c[nH]1**

{"conformer": "1", "shape": "C1-O2-N3-C4 -179°; N3-C4-C7-N8 180°; N8-C9-C10-O11 -5°; C9-C10-O11-H24 11°; C9-C10-N12-N13 116°; hydrogen bond O11-H···N8 2.05 Å; hydrogen bond N19-H···O2 2.06 Å", "relative_energy_kj_per_mol": 0.0}
{"conformer": "2", "shape": "C1-O2-N3-C4 179°; N3-C4-C7-N8 -179°; N8-C9-C10-O11 -13°; C9-C10-O11-H24 21°; C9-C10-N12-N13 -36°; hydrogen bond O11-H···N8 2.08 Å; hydrogen bond N19-H···O2 2.05 Å", "relative_energy_kj_per_mol": 2.3}
{"conformer": "3", "shape": "C1-O2-N3-C4 -179°; N3-C4-C7-N8 179°; N8-C9-C10-O11 -178°; C9-C10-O11-H24 -170°; C9-C10-N12-N13 153°; hydrogen bond N19-H···O2 2.05 Å", "relative_energy_kj_per_mol": 3.6}
{"conformer": "4", "shape": "C1-O2-N3-C4 -179°; N3-C4-C7-N8 179°; N8-C9-C10-O11 -172°; C9-C10-O11-H24 69°; C9-C10-N12-N13 -71°; hydrogen bond N19-H···O2 2.06 Å", "relative_energy_kj_per_mol": 6.1}